Calculated reaction energies (isolated molecules, 298.15 K, ±0.7 kcal/mol)

reaction: type; reaction enthalpy (kcal/mol); ΔG (kcal/mol)
NNc1c[nH]nn1 + ClCl (chlorine) → NNc1nn[nH]c1Cl + Cl (hydrogen chloride): chlorination of the aromatic ring; -24.4; -24.3
NNc1c[nH]nn1 + O[N+](=O)[O-] (nitric acid) → NNc1nn[nH]c1[N+](=O)[O-] + O (water): nitration of the aromatic ring with nitric acid; -27.9; -26.5
CCc1ccc(S)nn1 + ClCl (chlorine) → CCc1cc(Cl)c(S)nn1 + Cl (hydrogen chloride): chlorination of the aromatic ring; -28.5; -27.8
CCc1ccc(S)nn1 + ClCl (chlorine) → CC(Cl)c1ccc(S)nn1 + Cl (hydrogen chloride): chlorination of a saturated carbon; -29.8; -28.9
CCc1ccc(S)nn1 + O[N+](=O)[O-] (nitric acid) → CCc1nnc(S)cc1[N+](=O)[O-] + O (water): nitration of the aromatic ring with nitric acid; -24.0; -22.2
CCc1ccc(S)nn1 + O[N+](=O)[O-] (nitric acid) → CCc1cc([N+](=O)[O-])c(S)nn1 + O (water): nitration of the aromatic ring with nitric acid; -24.8; -22.9
CCc1ccc(S)nn1 + ClCl (chlorine) → CCc1nnc(S)cc1Cl + Cl (hydrogen chloride): chlorination of the aromatic ring; -28.7; -28.0
CCc1ccc(S)nn1 + ClCl (chlorine) → Sc1ccc(CCCl)nn1 + Cl (hydrogen chloride): chlorination of a saturated carbon; -29.0; -28.2
CCc1ccc(S)nn1 + C (methane) → CC (ethane) + Cc1ccc(S)nn1: exchange of groups with methane; 2.6; 1.4
OC(CCl)Cc1ccccc1 + ClCl (chlorine) → OC(Cc1ccccc1)C(Cl)Cl + Cl (hydrogen chloride): chlorination of a saturated carbon; -26.6; -25.7
OC(CCl)Cc1ccccc1 + O[N+](=O)[O-] (nitric acid) → O=[N+]([O-])c1cccc(CC(O)CCl)c1 + O (water): nitration of the aromatic ring with nitric acid; -30.1; -28.5
OC(CCl)Cc1ccccc1 → ClCC=Cc1ccccc1 + O (water): loss of water; 10.5; -1.5
OC(CCl)Cc1ccccc1 + O[N+](=O)[O-] (nitric acid) → O=[N+]([O-])c1ccc(CC(O)CCl)cc1 + O (water): nitration of the aromatic ring with nitric acid; -30.0; -28.8
OC(CCl)Cc1ccccc1 → ClC=CCc1ccccc1 + O (water): loss of water; 13.0; 1.4
OC(CCl)Cc1ccccc1 + ClCl (chlorine) → OC(CCl)Cc1ccccc1Cl + Cl (hydrogen chloride): chlorination of the aromatic ring; -29.8; -29.0
OC(CCl)Cc1ccccc1 + ClCl (chlorine) → OC(Cl)(CCl)Cc1ccccc1 + Cl (hydrogen chloride): chlorination of a saturated carbon; -32.8; -31.9
OC(CCl)Cc1ccccc1 + ClCl (chlorine) → OC(CCl)Cc1cccc(Cl)c1 + Cl (hydrogen chloride): chlorination of the aromatic ring; -29.1; -28.7
NC(=O)COC(=O)C(O)C(F)(F)F + O (water) → N (ammonia) + O=C(O)COC(=O)C(O)C(F)(F)F: hydrolysis of the C(=O)-N bond; 2.8; 3.2
NC(=O)COC(=O)C(O)C(F)(F)F + C (methane) → CC(=O)OCC(N)=O + OCC(F)(F)F: exchange of groups with methane; 1.0; -2.8
NC(=O)COC(=O)C(O)C(F)(F)F + O (water) → NC(=O)CO + O=C(O)C(O)C(F)(F)F: hydrolysis of the C(=O)-O bond; 2.6; 0.6
NC(=O)COC(=O)C(O)C(F)(F)F + ClCl (chlorine) → NC(=O)C(Cl)OC(=O)C(O)C(F)(F)F + Cl (hydrogen chloride): chlorination of a saturated carbon; -24.2; -23.2
NC(=O)COC(=O)C(O)C(F)(F)F → NC(=O)COC(=O)C(=O)C(F)(F)F + [H][H] (hydrogen): loss of hydrogen from the alcohol; 30.9; 21.6
NC(=O)COC(=O)C(O)C(F)(F)F + ClCl (chlorine) → NC(=O)COC(=O)C(O)(Cl)C(F)(F)F + Cl (hydrogen chloride): chlorination of a saturated carbon; -26.4; -25.5
NC(=O)COC(=O)C(O)C(F)(F)F + C (methane) → CC(O)C(F)(F)F + NC(=O)COC=O: exchange of groups with methane; 3.9; 1.2
CC(=O)NC1CC(=O)N(C#N)C1 + O (water) → CC(=O)O (acetic acid) + N#CN1CC(N)CC1=O: hydrolysis of the C(=O)-N bond; 4.8; 3.7
CC(=O)NC1CC(=O)N(C#N)C1 + C (methane) → CC (ethane) + N#CN1CC(NC=O)CC1=O: exchange of groups with methane; 9.5; 9.3
CC(=O)NC1CC(=O)N(C#N)C1 + O (water) → CC(=O)NC1CC(=O)N(C(N)=O)C1: addition of water to the C≡N bond; -37.9; -26.1
CC(=O)NC1CC(=O)N(C#N)C1 + ClCl (chlorine) → N#CN1CC(NC(=O)CCl)CC1=O + Cl (hydrogen chloride): chlorination of a saturated carbon; -26.3; -24.8
CC(=O)NC1CC(=O)N(C#N)C1 + ClCl (chlorine) → CC(=O)NC1CC(=O)N(C#N)C1Cl + Cl (hydrogen chloride): chlorination of a saturated carbon; -29.8; -28.9
CSCC(=O)C=CCBr + Cl (hydrogen chloride) → CSCC(=O)CC(Cl)CBr: addition of hydrogen chloride to the C=C bond; -13.9; -2.5
CSCC(=O)C=CCBr + CN (methylamine) → CN=C(C=CCBr)CSC + O (water): imine formation with methylamine; -0.9; 0.7
CSCC(=O)C=CCBr + C (methane) → CBr (bromomethane) + CC=CC(=O)CSC: exchange of groups with methane; 2.3; 0.7
CSCC(=O)C=CCBr + Cl (hydrogen chloride) → CSCC(=O)C(Cl)CCBr: addition of hydrogen chloride to the C=C bond; -13.5; -2.2
CSCC(=O)C=CCBr + BrBr (bromine) → CSCC(=O)C(Br)C(Br)CBr: addition of bromine to the C=C bond; -23.9; -11.6
CSCC(=O)C=CCBr + CO (methanol) → COC(O)(C=CCBr)CSC: addition of methanol to the carbonyl group; -9.7; 3.6
CSCC(=O)C=CCBr + Br (hydrogen bromide) → CSCC(=O)C(Br)CCBr: addition of hydrogen bromide to the C=C bond; -16.2; -4.7
CSCC(=O)C=CCBr + C=CC=C (1,3-butadiene) → CSCC(=O)C1CC=CCC1CBr: Diels-Alder reaction with 1,3-butadiene; -40.6; -25.0
CSc1ncc(C(C)C)cn1 + ClCl (chlorine) → CSc1ncc(C(C)C)c(Cl)n1 + Cl (hydrogen chloride): chlorination of the aromatic ring; -31.2; -30.3
CSc1ncc(C(C)C)cn1 + ClCl (chlorine) → CC(C)c1cnc(SCCl)nc1 + Cl (hydrogen chloride): chlorination of a saturated carbon; -24.6; -24.0
CSc1ncc(C(C)C)cn1 + C (methane) → CCC (propane) + CSc1ncc(C)cn1: exchange of groups with methane; 3.9; 1.4
CSc1ncc(C(C)C)cn1 + ClCl (chlorine) → CSc1ncc(C(C)(C)Cl)cn1 + Cl (hydrogen chloride): chlorination of a saturated carbon; -30.6; -29.4
CSc1ncc(C(C)C)cn1 + C (methane) → CC (ethane) + CCc1cnc(SC)nc1: exchange of groups with methane; 3.8; 2.5
CSc1ncc(C(C)C)cn1 + OO (hydrogen peroxide) → CC(C)c1cnc(S(C)=O)nc1 + O (water): oxidation of the sulfur atom with hydrogen peroxide; -43.6; -42.4
CSc1ncc(C(C)C)cn1 + O[N+](=O)[O-] (nitric acid) → CSc1ncc(C(C)C)c([N+](=O)[O-])n1 + O (water): nitration of the aromatic ring with nitric acid; -26.3; -24.9
CS(=O)PCF + ClCl (chlorine) → CS(=O)PC(F)Cl + Cl (hydrogen chloride): chlorination of a saturated carbon; -27.4; -26.7
CS(=O)PCF + ClCl (chlorine) → O=S(CCl)PCF + Cl (hydrogen chloride): chlorination of a saturated carbon; -23.1; -22.8
C=Cc1ccc2cc(N(C)C)ccc2c1 + O[N+](=O)[O-] (nitric acid) → C=Cc1ccc2c([N+](=O)[O-])c(N(C)C)ccc2c1 + O (water): nitration of the aromatic ring with nitric acid; -23.7; -22.3
C=Cc1ccc2cc(N(C)C)ccc2c1 + ClCl (chlorine) → C=Cc1ccc2cc(N(C)CCl)ccc2c1 + Cl (hydrogen chloride): chlorination of a saturated carbon; -33.1; -32.2
C=Cc1ccc2cc(N(C)C)ccc2c1 + C (methane) → C=C (ethylene) + Cc1ccc2cc(N(C)C)ccc2c1: exchange of groups with methane; 7.2; 6.1
C=Cc1ccc2cc(N(C)C)ccc2c1 + Cl (hydrogen chloride) → CN(C)c1ccc2cc(CCCl)ccc2c1: addition of hydrogen chloride to the C=C bond; -12.5; -1.9
C=Cc1ccc2cc(N(C)C)ccc2c1 + O (water) → CC(O)c1ccc2cc(N(C)C)ccc2c1: addition of water to the C=C bond; -9.5; 1.8
C=Cc1ccc2cc(N(C)C)ccc2c1 + Cl (hydrogen chloride) → CC(Cl)c1ccc2cc(N(C)C)ccc2c1: addition of hydrogen chloride to the C=C bond; -14.1; -3.3
C=Cc1ccc2cc(N(C)C)ccc2c1 + ClCl (chlorine) → C=Cc1cc2ccc(N(C)C)cc2cc1Cl + Cl (hydrogen chloride): chlorination of the aromatic ring; -28.6; -27.7
C=Cc1ccc2cc(N(C)C)ccc2c1 + O (water) → CN(C)c1ccc2cc(CCO)ccc2c1: addition of water to the C=C bond; -6.7; 4.6
SCC(CCCl)C1CC1 → C=CC(CS)C1CC1 + Cl (hydrogen chloride): loss of hydrogen chloride; 15.8; 4.9
SCC(CCCl)C1CC1 + ClCl (chlorine) → SCC(CCCl)C1CC1Cl + Cl (hydrogen chloride): chlorination of a saturated carbon; -27.1; -26.7
SCC(CCCl)C1CC1 + [H][H] (hydrogen) → CC(C)C(CS)CCCl: opening of the three-membered ring with hydrogen; -35.2; -27.1
SCC(CCCl)C1CC1 + C (methane) → CCCCl + SCCC1CC1: exchange of groups with methane; 5.1; 2.0
SCC(CCCl)C1CC1 + [H][H] (hydrogen) → CCCC(CS)CCCl: opening of the three-membered ring with hydrogen; -33.9; -26.1
SCC(CCCl)C1CC1 + O (water) → OCCC(CS)C1CC1 + Cl (hydrogen chloride): exchange of chlorine for hydroxyl; 7.0; 7.1
SCC(CCCl)C1CC1 + C (methane) → CC1CC1 (methylcyclopropane) + SCCCCCl: exchange of groups with methane; 5.4; 2.9
SCC(CCCl)C1CC1 + ClCl (chlorine) → SCC(Cl)(CCCl)C1CC1 + Cl (hydrogen chloride): chlorination of a saturated carbon; -30.8; -30.1
NC(=O)c1nccc(O)n1 + O[N+](=O)[O-] (nitric acid) → NC(=O)c1nc(O)cc([N+](=O)[O-])n1 + O (water): nitration of the aromatic ring with nitric acid; -25.8; -24.4
NC(=O)c1nccc(O)n1 + C (methane) → Cc1nccc(O)n1 + NC=O (formamide): exchange of groups with methane; 5.1; 2.0
NC(=O)c1nccc(O)n1 + ClCl (chlorine) → NC(=O)c1nc(O)cc(Cl)n1 + Cl (hydrogen chloride): chlorination of the aromatic ring; -29.9; -29.3
NC(=O)c1nccc(O)n1 + ClCl (chlorine) → NC(=O)c1ncc(Cl)c(O)n1 + Cl (hydrogen chloride): chlorination of the aromatic ring; -25.6; -25.1
NC(=O)c1nccc(O)n1 + O[N+](=O)[O-] (nitric acid) → NC(=O)c1ncc([N+](=O)[O-])c(O)n1 + O (water): nitration of the aromatic ring with nitric acid; -23.7; -22.0
NC(=O)c1nccc(O)n1 + O (water) → N (ammonia) + O=C(O)c1nccc(O)n1: hydrolysis of the C(=O)-N bond; 3.8; 4.2